A distorted molecule: calculated positions (Å), relaxed positions (Å), forces (eV/Å, ±0.009) and work on the way back, half of force times distance (eV); atoms in the order of the SMILES, hydrogens last

COCC(O)(O)C[C@@H]1CO1:

Positions:
C1 -2.522 1.365 -1.550
O2 -1.466 1.568 -0.603
C3 -0.541 0.509 -0.617
C4 0.491 0.837 0.391
O5 -0.117 1.059 1.692
O6 1.184 2.000 -0.025
C7 1.574 -0.255 0.625
C8 0.970 -1.538 1.096
C9 1.591 -2.809 0.712
O10 0.388 -2.380 0.068
H11 -3.121 0.458 -1.233
H12 -3.156 2.280 -1.513
H13 -2.176 1.159 -2.580
H14 -0.082 0.260 -1.567
H15 -1.131 -0.425 -0.303
H16 -0.911 1.575 1.480
H17 0.530 2.614 -0.373
H18 2.258 0.141 1.363
H19 2.071 -0.377 -0.344
H20 0.371 -1.488 2.007
H21 2.452 -2.787 0.090
H22 1.454 -3.686 1.336

Relaxed positions:
C1 -2.531 1.348 -1.553
O2 -1.444 1.577 -0.681
C3 -0.574 0.460 -0.612
C4 0.490 0.838 0.407
O5 -0.125 1.059 1.655
O6 1.177 1.982 -0.037
C7 1.539 -0.238 0.609
C8 0.969 -1.538 1.084
C9 1.579 -2.809 0.705
O10 0.376 -2.367 0.070
H11 -3.124 0.495 -1.218
H12 -3.147 2.242 -1.547
H13 -2.180 1.156 -2.571
H14 -0.115 0.267 -1.586
H15 -1.115 -0.431 -0.289
H16 -0.920 1.574 1.487
H17 0.514 2.601 -0.360
H18 2.244 0.148 1.347
H19 2.074 -0.389 -0.327
H20 0.394 -1.499 2.001
H21 2.456 -2.799 0.069
H22 1.464 -3.674 1.346

Forces:
C1 -0.782 -0.443 0.684
O2 -0.153 0.505 -1.346
C3 -1.933 -2.439 0.861
C4 1.392 0.376 2.003
O5 -0.063 0.031 -1.392
O6 -0.032 -0.332 0.064
C7 -1.297 0.781 -0.872
C8 0.016 -0.450 -0.122
C9 -0.872 -0.134 0.569
O10 0.110 0.370 0.136
H11 0.464 0.985 -0.285
H12 0.487 -0.812 -0.128
H13 0.161 0.343 0.494
H14 -0.003 0.460 -0.491
H15 1.010 0.952 -0.334
H16 0.194 -0.158 0.327
H17 -0.035 0.003 0.042
H18 0.202 0.118 0.099
H19 0.153 -0.200 0.311
H20 0.206 -0.034 -0.242
H21 0.624 -0.020 -0.364
H22 0.149 0.096 -0.013

Work:
C1 0.006
O2 0.053
C3 0.094
C4 0.016
O5 0.026
O6 0.003
C7 0.036
C8 0.001
C9 0.003
O10 0.002
H11 0.015
H12 0.020
H13 0.001
H14 0.006
H15 0.003
H16 0.000
H17 0.001
H18 -0.002
H19 0.004
H20 0.003
H21 0.005
H22 0.001

Sum of the work: 0.298 eV. Energy above the relaxed shape: 0.304 eV